Enthalpies of isomers (computed, isolated molecules, 298.15 K, from a machine-learned potential, ±0.3 kcal/mol)

C14H19P

isomer: ΔH relative to the lowest isomer listed (kcal/mol)
CP(C)[C@H]1CCC=C[C@@H]1c1ccccc1: 0.0
CP(C)[C@H]1CCC=C[C@H]1c1ccccc1: 0.2

C19H28N2O2

CN(C)c1c(/C=N/O)ccc2c1[C@](C)(CCOC1CC1)CCC2: 0.0
CN(C)c1c(/C=N\O)ccc2c1[C@](C)(CCOC1CC1)CCC2: 3.4

C4H7F3O2S

CSCC(O)(O)C(F)(F)F: 0.0
CS[C@H](O)COC(F)(F)F: 9.7
OCCSCOC(F)(F)F: 13.3
C[S@](=O)COCC(F)(F)F: 34.9

C7H10BFN2O2

C[C@H](c1ccncn1)[C@H](F)B(O)O: 0.0
C[C@H](c1ccncn1)[C@@H](F)B(O)O: 2.3